**Isomers, computed (isolated molecules, 298.15 K)**

C12H11N3OS (±0.012 eV):

| isomer | enthalpy above the lowest of these (eV) |
| --- | --- |
| Oc1cnsc1/N=C\N1CCc2ccccc21 | 0.277 |
| Oc1cnsc1/N=C/N1CCc2ccccc21 | 0.000 |

C11H15N2O3P (±0.03 eV):

| isomer | enthalpy above the lowest of these (eV) |
| --- | --- |
| CP(C)CC(=N)OCc1ccc([N+](=O)[O-])cc1 | 0.725 |
| CP(C)CN(C=O)Cc1ccc([N+](=O)[O-])cc1 | 0.495 |
| CC(=O)NC[P@](C)c1cccc(C)c1[N+](=O)[O-] | 0.171 |
| CP(C)CNC(=O)Cc1ccc([N+](=O)[O-])cc1 | 0.083 |
| CP(C)CC(=O)NCc1ccc([N+](=O)[O-])cc1 | 0.000 |

C12H21BrN2O5SSi (±0.014 eV):

| isomer | enthalpy above the lowest of these (eV) |
| --- | --- |
| C#C[C@H](Br)[Si](C)(C)N1CC[C@H](OC)[C@H](S(N)(=O)=O)[C@@H]1C(=O)O | 0.192 |
| C#C[C@H](Br)[Si](C)(C)N1CC[C@H](OC)[C@@H](S(N)(=O)=O)[C@H]1C(=O)O | 0.163 |
| C#C[C@H](Br)[Si](C)(C)N1CC[C@H](OC)[C@@H](S(N)(=O)=O)[C@@H]1C(=O)O | 0.080 |
| C#C[C@H](Br)[Si](C)(C)N1CC[C@H](OC)[C@H](S(N)(=O)=O)[C@H]1C(=O)O | 0.000 |

C10H8N2O4S (±0.012 eV):

| isomer | enthalpy above the lowest of these (eV) |
| --- | --- |
| O=C1NC(=O)[C@H](c2ccc([N+](=O)[O-])cc2)[C@@H]1S | 0.026 |
| O=C1NC(=O)[C@H](c2ccc([N+](=O)[O-])cc2)[C@H]1S | 0.000 |

C9H12O2 (±0.02 eV):

| isomer | enthalpy above the lowest of these (eV) |
| --- | --- |
| Cc1ccc(CCOO)cc1 | 1.084 |
| C=C(C)c1ccc(COC)o1 | 0.000 |

C13H21N (±0.03 eV):

| isomer | enthalpy above the lowest of these (eV) |
| --- | --- |
| CC(C)(C)c1ccncc1C(C)(C)C | 1.123 |
| CC(C)(C)c1cccnc1C(C)(C)C | 1.010 |
| CN(C)C(C)(C)CCc1ccccc1 | 0.927 |
| C[C@H](CCc1ccccc1)CN(C)C | 0.920 |
| CC(C)c1cccc(CCN(C)C)c1 | 0.840 |
| CCCNc1cccc(C(C)(C)C)c1 | 0.373 |
| CC(C)C[C@H](N)CCc1ccccc1 | 0.362 |
| CC(C)(C)C[C@H](N)Cc1ccccc1 | 0.295 |
| CC(C)(C)c1cncc(C(C)(C)C)c1 | 0.252 |
| CC(C)(C)c1ccnc(C(C)(C)C)c1 | 0.100 |
| CC(C)(C)c1cccc(C(C)(C)C)n1 | 0.000 |

C10H18N6OS (±0.03 eV):

| isomer | enthalpy above the lowest of these (eV) |
| --- | --- |
| Cc1nnc(CS[C@H]2CN[C@H](O)N2)c(NN)c1C | 0.119 |
| CC(=O)n1nnc(CS[C@H]2CCCCNCN2)n1 | 0.000 |

C15H14N2O (±0.012 eV):

| isomer | enthalpy above the lowest of these (eV) |
| --- | --- |
| Cc1cccc(/N=C\c2ccc(/C=N\O)cc2)c1 | 0.301 |
| Cc1cccc(/N=C\c2ccc(/C=N/O)cc2)c1 | 0.207 |
| Cc1cccc(/N=C/c2ccc(/C=N\O)cc2)c1 | 0.096 |
| Cc1cccc(/N=C/c2ccc(/C=N/O)cc2)c1 | 0.000 |